**Computed bonds broken and formed (isolated molecules, 298.15 K, bond dissociation enthalpies in kJ/mol, ±2 kJ/mol)**

CN(CF)C(=O)CC=O + N (ammonia) → CN(CN)C(=O)CC=O + F (hydrogen fluoride): ΔH -9.4 kJ/mol
  broken: C-F in CN(CF)C(=O)CC=O 453.3, N-H in N (ammonia) 448.6
  formed: C-N in CN(CN)C(=O)CC=O 341.0, F-H in F (hydrogen fluoride) 570.3

O=[N+]([O-])c1cnc(Br)nc1 + Br (hydrogen bromide) → Brc1cnc(Br)nc1 + O=[NH+][O-]: ΔH 21.2 kJ/mol
  broken: C-N in O=[N+]([O-])c1cnc(Br)nc1 294.9, Br-H in Br (hydrogen bromide) 364.7
  formed: C-Br in Brc1cnc(Br)nc1 343.9, N-H in O=[NH+][O-] 294.5